## Calculated bond strengths (gas phase, 298.15 K, machine-learned potential, ±0.6 kcal/mol)

### NCC1CCCC(CO)O1

bond	radicals formed	bond dissociation enthalpy (kcal/mol)
C-C	[CH2]N + OCC1CCC[CH]O1	81.9
C-C	NCC1CCC[CH]O1 + [CH2]O	86.6
C-N	amino radical ([NH2]) + [CH2]C1CCCC(CO)O1	87.1
C-H	N[CH]C1CCCC(CO)O1 + hydrogen atom ([H])	92.4
C-H	NCC1CCCC([CH]O)O1 + hydrogen atom ([H])	95.2
C-H	NCC1CCC[C](CO)O1 + hydrogen atom ([H])	96.2
C-O	[CH2]C1CCCC(CN)O1 + hydroxyl radical ([OH])	96.3
C-H	NC[C]1CCCC(CO)O1 + hydrogen atom ([H])	96.4
C-H	NCC1C[CH]CC(CO)O1 + hydrogen atom ([H])	99.2
N-H	[NH]CC1CCCC(CO)O1 + hydrogen atom ([H])	100.7
C-H	NCC1[CH]CCC(CO)O1 + hydrogen atom ([H])	100.8
C-H	NCC1CC[CH]C(CO)O1 + hydrogen atom ([H])	100.9
O-H	NCC1CCCC(C[O])O1 + hydrogen atom ([H])	106.9

### NCC1CCCC(Cc2ccccc2)O1

bond	radicals formed	bond dissociation enthalpy (kcal/mol)
C-C	NCC1CCC[CH]O1 + benzyl radical ([CH2]c1ccccc1)	76.3
C-C	[CH2]N + [CH]1CCCC(Cc2ccccc2)O1	81.5
C-N	amino radical ([NH2]) + [CH2]C1CCCC(Cc2ccccc2)O1	87.0
C-H	NCC1CCCC([CH]c2ccccc2)O1 + hydrogen atom ([H])	89.7
C-H	N[CH]C1CCCC(Cc2ccccc2)O1 + hydrogen atom ([H])	91.1
C-H	NCC1CCC[C](Cc2ccccc2)O1 + hydrogen atom ([H])	94.8
C-H	NC[C]1CCCC(Cc2ccccc2)O1 + hydrogen atom ([H])	95.2
C-H	NCC1C[CH]CC(Cc2ccccc2)O1 + hydrogen atom ([H])	98.5
N-H	[NH]CC1CCCC(Cc2ccccc2)O1 + hydrogen atom ([H])	99.9
C-H	NCC1[CH]CCC(Cc2ccccc2)O1 + hydrogen atom ([H])	100.0
C-H	NCC1CC[CH]C(Cc2ccccc2)O1 + hydrogen atom ([H])	100.2
C-C	[CH2]C1CCCC(CN)O1 + phenyl radical ([c]1ccccc1)	103.7
C-H	NCC1CCCC(Cc2c[c]ccc2)O1 + hydrogen atom ([H])	111.9
C-H	NCC1CCCC(Cc2[c]cccc2)O1 + hydrogen atom ([H])	112.2
C-H	NCC1CCCC(Cc2cc[c]cc2)O1 + hydrogen atom ([H])	112.7